# Vibrations (computed, isolated molecules, harmonic)

## CN(C)[C@H](CO)CCc1ccccc1, C12H19NO

Vibrational wavenumbers, cm⁻¹: 20, 33, 47, 81, 114, 149, 193, 198, 245, 261, 274, 305, 355, 371, 411, 416, 466, 489, 532, 545, 580, 584, 629, 711, 749, 766, 784, 857, 863, 928, 936, 975, 987, 1005, 1010, 1019, 1050, 1068, 1076, 1079, 1096, 1112, 1120, 1128, 1172, 1190, 1199, 1200, 1212, 1231, 1239, 1279, 1311, 1328, 1338, 1352, 1362, 1374, 1389, 1425, 1445, 1457, 1475, 1487, 1487, 1493, 1501, 1506, 1512, 1523, 1530, 1533, 1632, 1654, 2960, 2973, 2984, 3028, 3042, 3051, 3072, 3074, 3081, 3086, 3095, 3124, 3127, 3164, 3169, 3185, 3195, 3207, 3694
Zero-point energy: 184.1 kcal/mol
Entropy at 298.15 K (vibrations below 60 cm^-1 counted as 60): 496.7 J/(mol K)
Rotational constants (GHz): 1.110, 0.397, 0.369

## CC(=O)[C@](O)(C#N)Cc1cccs1, C9H9NO2S

Vibrational wavenumbers, cm⁻¹: 38, 59, 80, 90, 113, 130, 168, 199, 263, 301, 334, 397, 410, 464, 488, 496, 557, 578, 586, 618, 642, 705, 709, 718, 766, 844, 871, 909, 916, 987, 1005, 1031, 1065, 1092, 1104, 1147, 1191, 1220, 1263, 1308, 1342, 1400, 1402, 1423, 1467, 1481, 1482, 1487, 1575, 1785, 2281, 3052, 3058, 3109, 3128, 3170, 3199, 3226, 3254, 3656
Zero-point energy: 102.7 kcal/mol
Entropy at 298.15 K (vibrations below 60 cm^-1 counted as 60): 474.5 J/(mol K)
Rotational constants (GHz): 1.335, 0.494, 0.474